# Computed reaction enthalpies from bond strengths (gas phase, 298.15 K, bond dissociation enthalpies in kJ/mol, ±2 kJ/mol)

Sc1ccc(-c2ccco2)o1 + O (water) → Oc1ccc(S)o1 + c1ccoc1 (furan); broken C-C in Sc1ccc(-c2ccco2)o1 557.2, O-H in O (water) 496.4; formed C-O in Oc1ccc(S)o1 489.7, C-H in c1ccoc1 (furan) 501.7; ΔH 1053.6 - 991.4 = 62.2 kJ/mol

CN(C)CC=NCN(C)C + ClCl (chlorine) → CN(C)CC=NCN(C)CCl + Cl (hydrogen chloride); broken C-H in CN(C)CC=NCN(C)C 392.5, Cl-Cl in ClCl (chlorine) 242.0; formed C-Cl in CN(C)CC=NCN(C)CCl 347.2, H-Cl in Cl (hydrogen chloride) 431.1; ΔH 634.5 - 778.3 = -143.8 kJ/mol